Bonds broken and formed (calculated, gas phase, 298.15 K, bond dissociation enthalpies in kJ/mol, ±2 kJ/mol)

O=C1CCC(CO)CC1Cl + CCl -> C + O=C1C(Cl)CC(CO)CC1Cl
Broken: H-C in O=C1CCC(CO)CC1Cl 383, C-Cl in CCl 350
Formed: H-C in C 438, C-Cl in O=C1C(Cl)CC(CO)CC1Cl 308
ΔH = 733 - 746 = -13 kJ/mol